Electron affinities of radicals, computed (isolated molecules, 298.15 K, machine-learned potential, ±0.5 kcal/mol)

{"radical": "[CH2]C(=O)NCNS(=O)(=O)CSC", "anion": "[CH2-]C(=O)NCNS(=O)(=O)CSC", "electron_affinity_kcal_per_mol": 52.1}
{"radical": "CS[CH]S(=O)(=O)NCNC(C)=O", "anion": "CS[CH-]S(=O)(=O)NCNC(C)=O", "electron_affinity_kcal_per_mol": 58.3}
{"radical": "[NH]c1ccnc(C(F)(F)F)c1", "anion": "[NH-]c1ccnc(C(F)(F)F)c1", "electron_affinity_kcal_per_mol": 63.5}
{"radical": "CC#CC(Br)CC([NH])=O", "anion": "CC#CC(Br)CC([NH-])=O", "electron_affinity_kcal_per_mol": 73.3}
{"radical": "C#C[N]C(=O)NOC(F)(F)F", "anion": "C#C[N-]C(=O)NOC(F)(F)F", "electron_affinity_kcal_per_mol": 76.9}
{"radical": "C#CNC(=O)[N]OC(F)(F)F", "anion": "C#CNC(=O)[N-]OC(F)(F)F", "electron_affinity_kcal_per_mol": 76.9}
{"radical": "[C]#CNC(=O)NOC(F)(F)F", "anion": "[C-]#CNC(=O)NOC(F)(F)F", "electron_affinity_kcal_per_mol": 79.0}
{"radical": "CSCS(=O)(=O)NC[N]C(C)=O", "anion": "CSCS(=O)(=O)NC[N-]C(C)=O", "electron_affinity_kcal_per_mol": 80.1}
{"radical": "CSCS(=O)(=O)[N]CNC(C)=O", "anion": "CSCS(=O)(=O)[N-]CNC(C)=O", "electron_affinity_kcal_per_mol": 82.0}